Calculated bond lengths and angles (gas phase, atoms numbered as in the SMILES, hydrogens last)

N#CCCC=C=CCCO

bond    length (Å)
N1#C2   1.156
C2-C3   1.463
C3-C4   1.527
C4-C5   1.507
C5=C6   1.309
C6=C7   1.308
C7-C8   1.503
C8-C9   1.523
C9-O10  1.413

angle      value (degrees)
N1-C2-C3   179.7
C2-C3-C4   112.2
C3-C4-C5   113.5
C4-C5-C6   124.0
C5-C6-C7   177.6
C6-C7-C8   124.0
C7-C8-C9   112.1
C8-C9-O10  113.2

N#Cc1ccc(C=C=CCBr)cc1

bond      length (Å)
N1#C2     1.158
C2-C3     1.434
C3:C4     1.394
C4:C5     1.387
C5:C6     1.396
C6-C7     1.471
C7=C8     1.313
C8=C9     1.308
C9-C10    1.490
C10-Br11  1.959
C6:C12    1.400
C12:C13   1.383
C13:C3    1.399

angle        value (degrees)
N1-C2-C3     179.9
C2-C3-C4     120.0
C2-C3-C13    120.0
C4-C3-C13    120.1
C3-C4-C5     119.6
C4-C5-C6     120.8
C5-C6-C7     119.4
C5-C6-C12    119.1
C7-C6-C12    121.6
C6-C7-C8     123.7
C7-C8-C9     177.2
C8-C9-C10    122.4
C9-C10-Br11  109.8
C6-C12-C13   120.6

N#Cc1ccc(CC=C=CCN)cc1

bond     length (Å)
N1#C2    1.158
C2-C3    1.434
C3:C4    1.398
C4:C5    1.385
C5:C6    1.397
C6-C7    1.508
C7-C8    1.509
C8=C9    1.309
C9=C10   1.308
C10-C11  1.514
C11-N12  1.451
C6:C13   1.393
C13:C14  1.389
C14:C3   1.394

angle        value (degrees)
N1-C2-C3     179.8
C2-C3-C4     120.0
C2-C3-C14    120.0
C4-C3-C14    120.1
C3-C4-C5     119.6
C4-C5-C6     120.9
C5-C6-C7     120.0
C5-C6-C13    118.9
C7-C6-C13    121.1
C6-C7-C8     111.5
C7-C8-C9     123.9
C8-C9-C10    178.8
C9-C10-C11   124.0
C10-C11-N12  116.7